# Geometry (calculated, isolated molecules, Å, at the energy minimum)

## O=[N+]([O-])/C(COc1ccccc1)=N\O, C8H8N2O4

Rotational constants (GHz): 1.312, 0.441, 0.400

22
C8H8N2O4
O 2.85 -2.25 -1.16
N 2.06 -1.34 -1.35
O 1.25 -1.25 -2.24
C 2.10 -0.25 -0.35
C 1.61 -0.62 1.01
O 0.34 -1.23 0.97
C -0.74 -0.43 0.70
C -1.96 -1.11 0.63
C -3.12 -0.40 0.38
C -3.09 0.98 0.21
C -1.88 1.64 0.29
C -0.69 0.95 0.53
N 2.57 0.89 -0.62
O 3.05 0.98 -1.92
H 1.63 0.28 1.64
H 2.28 -1.37 1.44
H -1.96 -2.18 0.76
H -4.06 -0.93 0.32
H -4.00 1.53 0.01
H -1.83 2.72 0.15
H 0.24 1.49 0.57
H 3.36 1.89 -1.97

## CCOC(=O)c1cc2cc(NC3CCC3)sc2cc1B(O)O, C15H18BNO4S

Rotational constants (GHz): 0.496, 0.110, 0.095

40
C15H18BNO4S
C 0.81 -4.66 -4.11
C -0.29 -3.64 -4.26
O -0.23 -2.78 -3.11
C -1.10 -1.76 -3.11
O -1.89 -1.58 -4.01
C -1.02 -0.89 -1.92
C -0.20 -1.20 -0.85
C -0.17 -0.36 0.26
C 0.59 -0.46 1.47
C 0.36 0.57 2.33
N 0.86 0.75 3.60
C 1.07 2.10 4.09
C 1.71 2.24 5.47
C 2.41 3.52 4.95
C 2.19 3.00 3.52
S -0.80 1.72 1.70
C -0.98 0.79 0.24
C -1.80 1.11 -0.84
C -1.83 0.26 -1.95
B -2.74 0.62 -3.19
O -4.08 0.36 -3.22
O -2.22 1.42 -4.16
H 0.66 -5.25 -3.21
H 1.78 -4.18 -4.05
H 0.80 -5.33 -4.97
H -1.28 -4.09 -4.30
H -0.16 -3.03 -5.15
H 0.41 -2.10 -0.87
H 1.28 -1.26 1.69
H 1.65 0.15 3.78
H 0.12 2.63 4.06
H 1.06 2.31 6.34
H 2.44 1.44 5.64
H 1.81 4.41 5.15
H 3.43 3.70 5.28
H 1.94 3.70 2.73
H 3.03 2.38 3.19
H -2.40 2.01 -0.83
H -4.36 -0.23 -2.51
H -2.87 1.59 -4.85

## C=C(C#CC)/C=C\C(C)(C)C, C11H16

Rotational constants (GHz): 1.352, 0.787, 0.585

27
C11H16
C -0.13 -3.16 -0.75
C 0.39 -1.93 -0.57
C 1.03 -1.59 0.66
C 1.59 -1.28 1.69
C 2.26 -0.88 2.92
C 0.40 -0.94 -1.67
C -0.03 0.32 -1.69
C -0.74 1.15 -0.64
C 0.31 1.90 0.20
C -1.60 2.18 -1.37
C -1.64 0.33 0.27
H -0.11 -3.90 0.04
H -0.59 -3.43 -1.69
H 1.76 -1.30 3.79
H 3.29 -1.22 2.93
H 2.26 0.21 3.02
H 0.84 -1.32 -2.60
H 0.13 0.85 -2.63
H 0.94 2.53 -0.44
H 0.95 1.20 0.73
H -0.19 2.55 0.92
H -1.00 2.81 -2.03
H -2.36 1.69 -1.98
H -2.11 2.83 -0.65
H -2.22 1.00 0.92
H -1.08 -0.34 0.92
H -2.34 -0.27 -0.31

## CC(=O)CC[C@H](C=O)[C@H]1CO1, C8H12O3

Rotational constants (GHz): 1.727, 0.760, 0.615

23
C8H12O3
C 1.00 1.76 2.28
C 0.67 1.68 0.81
O 1.50 1.89 -0.05
C -0.76 1.32 0.46
C -0.91 0.77 -0.94
C -0.11 -0.53 -1.16
C -0.33 -1.00 -2.58
O -0.73 -2.09 -2.88
C -0.45 -1.60 -0.17
C 0.56 -2.55 0.28
O 0.17 -1.45 1.12
H 0.24 2.32 2.81
H 1.98 2.20 2.42
H 0.99 0.74 2.67
H -1.14 0.63 1.21
H -1.34 2.24 0.56
H -1.97 0.57 -1.14
H -0.58 1.51 -1.67
H 0.95 -0.28 -1.07
H -0.09 -0.25 -3.36
H -1.48 -1.91 -0.13
H 1.57 -2.48 -0.12
H 0.26 -3.52 0.63

## CC(=O)CC[C@H](C=O)[C@@H]1CO1, C8H12O3

Rotational constants (GHz): 1.552, 0.705, 0.544

23
C8H12O3
C -2.36 0.48 -2.50
C -1.08 0.27 -1.72
O -0.31 -0.63 -1.99
C -0.81 1.26 -0.60
C 0.48 0.98 0.16
C 0.41 -0.29 1.00
C -0.44 -0.13 2.24
O -1.04 0.88 2.53
C 1.78 -0.75 1.42
C 2.50 -1.75 0.64
O 1.88 -2.09 1.88
H -3.21 0.50 -1.82
H -2.48 -0.31 -3.23
H -2.33 1.45 -3.00
H -0.78 2.25 -1.05
H -1.67 1.27 0.07
H 1.29 0.87 -0.56
H 0.70 1.82 0.80
H -0.02 -1.11 0.42
H -0.49 -1.02 2.89
H 2.36 -0.04 2.00
H 2.02 -2.16 -0.24
H 3.58 -1.77 0.65

## N#Cc1ccc(CC(=O)C(=O)C[C@H]2CO2)cc1, C13H11NO3

Rotational constants (GHz): 1.282, 0.207, 0.193

28
C13H11NO3
N 5.84 -2.86 -0.71
C 4.74 -2.52 -0.68
C 3.37 -2.10 -0.64
C 2.50 -2.46 -1.66
C 1.17 -2.05 -1.62
C 0.70 -1.29 -0.56
C -0.73 -0.83 -0.50
C -0.87 0.66 -0.73
O 0.03 1.40 -1.06
C -2.28 1.22 -0.53
O -3.25 0.51 -0.68
C -2.35 2.66 -0.09
C -2.06 2.70 1.39
C -2.70 1.77 2.31
O -1.34 1.56 1.90
C 1.58 -0.92 0.46
C 2.90 -1.32 0.43
H 2.86 -3.06 -2.49
H 0.50 -2.34 -2.41
H -1.35 -1.34 -1.24
H -1.18 -1.04 0.47
H -3.34 3.06 -0.30
H -1.60 3.23 -0.63
H -1.70 3.64 1.79
H -2.82 2.04 3.35
H -3.41 1.05 1.92
H 1.22 -0.32 1.29
H 3.59 -1.04 1.22